# Bonds broken and formed (calculated, isolated molecules, 298.15 K, bond dissociation enthalpies in kJ/mol, ±2 kJ/mol)

NC=Cc1ccc(N)cc1 + O -> NC(O)=Cc1ccc(N)cc1 + [H][H]: ΔH 53 kJ/mol
  broken: C-H in NC=Cc1ccc(N)cc1 446, O-H in O 496
  formed: C-O in NC(O)=Cc1ccc(N)cc1 454, H-H in [H][H] 435

NCC=CC=O + BrBr -> O=CC=CCBr + NBr: ΔH 41 kJ/mol
  broken: C-N in NCC=CC=O 288, Br-Br in BrBr 192
  formed: C-Br in O=CC=CCBr 221, N-Br in NBr 218

NCC=CCc1ccccc1 + CCl -> CCC=CCN + Clc1ccccc1: ΔH 0 kJ/mol
  broken: C-C in NCC=CCc1ccccc1 369, C-Cl in CCl 350
  formed: C-C in CCC=CCN 314, C-Cl in Clc1ccccc1 405

NCC=C[N+](=O)[O-] + CCl -> C + NC(Cl)C=C[N+](=O)[O-]: ΔH -35 kJ/mol
  broken: H-C in NCC=C[N+](=O)[O-] 307, C-Cl in CCl 350
  formed: H-C in C 438, C-Cl in NC(Cl)C=C[N+](=O)[O-] 254